Computed isomers of C7H15N3 (gas phase, 298.15 K, machine-learned potential, ±0.02 eV):

isomer,ΔH relative to the lowest isomer listed (eV)
C=C[C@@H]1C[C@@](NC)(NN)C1,2.295
NN1CCN(C2CC2)CC1,2.118
CN[C@H]1CC[C@@H]2CNN[C@@H]21,1.249
CN(C)C[C@H](C#N)N(C)C,1.202
C1C[C@H]2NCN[C@@H]2CCN1,0.608
C1C[C@H]2NCNC[C@@H]2CN1,0.249
C1CN[C@H]2CNCN[C@H]2C1,0.179
C1CN[C@H]2NCNC[C@@H]2C1,0.112
NC[C@@]12NCC[C@@H]1CCN2,0.061
CC(C)(C)CC(N)(N)C#N,0.000